Vibrations (calculated, isolated molecules, harmonic)

C[S@](=O)CC(=O)/N=C/C#N, C5H6N2O2S:

Frequencies (harmonic, cm-1): 54, 73, 97, 141, 152, 175, 226, 236, 284, 338, 374, 402, 446, 555, 584, 675, 700, 778, 875, 894, 961, 971, 991, 1008, 1081, 1122, 1201, 1271, 1342, 1395, 1451, 1461, 1469, 1688, 1770, 2285, 3047, 3087, 3138, 3153, 3161, 3166
Zero-point energy: 69.0 kcal/mol
Entropy at 298.15 K (vibrations below 60 cm^-1 counted as 60): 432.7 J/(mol K)
Rotational constants (GHz): 2.321, 0.658, 0.576

C=C/C=C/C=C\C(=O)O, C7H8O2:

Frequencies (harmonic, cm-1): 46, 83, 93, 173, 212, 222, 318, 390, 397, 502, 567, 603, 653, 736, 741, 836, 895, 901, 929, 967, 978, 1010, 1046, 1115, 1159, 1201, 1245, 1288, 1319, 1325, 1337, 1438, 1476, 1620, 1670, 1676, 1786, 3139, 3149, 3150, 3166, 3212, 3213, 3246, 3775
Zero-point energy: 84.4 kcal/mol
Entropy at 298.15 K (vibrations below 60 cm^-1 counted as 60): 398.4 J/(mol K)
Rotational constants (GHz): 6.000, 0.595, 0.542

C=C/C=C\C=C/C(=O)O, C7H8O2:

Frequencies (harmonic, cm-1): 43, 58, 121, 125, 199, 287, 327, 355, 394, 532, 600, 634, 650, 746, 771, 837, 856, 875, 934, 936, 987, 1013, 1036, 1061, 1154, 1193, 1249, 1284, 1323, 1344, 1388, 1442, 1496, 1607, 1665, 1674, 1789, 3149, 3158, 3171, 3187, 3212, 3228, 3247, 3776
Zero-point energy: 84.5 kcal/mol
Entropy at 298.15 K (vibrations below 60 cm^-1 counted as 60): 399.2 J/(mol K)
Rotational constants (GHz): 6.860, 0.600, 0.551

C[S@](=O)[C@@H]1C=C[C@H](O)C=C1, C7H10O2S:

Frequencies (harmonic, cm-1): 69, 140, 160, 171, 220, 263, 310, 320, 364, 405, 494, 512, 573, 593, 634, 696, 702, 754, 801, 868, 904, 950, 959, 987, 992, 1000, 1020, 1064, 1096, 1114, 1166, 1177, 1208, 1296, 1329, 1352, 1378, 1417, 1430, 1453, 1474, 1478, 1674, 1714, 3046, 3064, 3064, 3151, 3162, 3172, 3172, 3191, 3194, 3653
Zero-point energy: 100.9 kcal/mol
Entropy at 298.15 K (vibrations below 60 cm^-1 counted as 60): 402.3 J/(mol K)
Rotational constants (GHz): 1.980, 0.958, 0.921

C=C(NO)N1CC[C@H](C(=O)OC)[C@H](OC)C1, C10H18N2O4:

Frequencies (harmonic, cm-1): 22, 44, 51, 76, 97, 110, 155, 161, 170, 176, 193, 219, 250, 260, 285, 325, 336, 354, 412, 429, 471, 517, 527, 545, 558, 614, 682, 700, 720, 756, 790, 798, 856, 859, 872, 922, 974, 980, 995, 1012, 1018, 1032, 1071, 1092, 1122, 1148, 1156, 1186, 1189, 1212, 1219, 1236, 1250, 1272, 1286, 1305, 1324, 1333, 1358, 1363, 1374, 1392, 1407, 1414, 1433, 1479, 1480, 1484, 1490, 1492, 1496, 1503, 1504, 1508, 1516, 1544, 1696, 1782, 2950, 2954, 3012, 3013, 3063, 3065, 3067, 3088, 3114, 3118, 3123, 3145, 3150, 3167, 3182, 3260, 3559, 3646
Zero-point energy: 181.7 kcal/mol
Entropy at 298.15 K (vibrations below 60 cm^-1 counted as 60): 545.8 J/(mol K)
Rotational constants (GHz): 0.988, 0.336, 0.289

C=C(NO)N1CC[C@H](C(=O)OC)[C@@H](OC)C1, C10H18N2O4:

Frequencies (harmonic, cm-1): 32, 37, 76, 88, 100, 128, 145, 157, 178, 195, 206, 227, 249, 254, 270, 300, 323, 345, 415, 420, 480, 484, 533, 548, 584, 640, 679, 702, 738, 763, 772, 781, 856, 876, 884, 933, 971, 986, 995, 1022, 1035, 1042, 1057, 1115, 1126, 1148, 1165, 1185, 1186, 1202, 1208, 1224, 1240, 1258, 1278, 1298, 1320, 1340, 1365, 1370, 1376, 1392, 1411, 1414, 1432, 1479, 1481, 1484, 1496, 1499, 1504, 1508, 1510, 1522, 1524, 1535, 1691, 1787, 2963, 2993, 3010, 3031, 3052, 3065, 3065, 3075, 3081, 3105, 3144, 3144, 3148, 3171, 3181, 3264, 3559, 3689
Zero-point energy: 182.0 kcal/mol
Entropy at 298.15 K (vibrations below 60 cm^-1 counted as 60): 541.4 J/(mol K)
Rotational constants (GHz): 0.956, 0.335, 0.289